Conformers of C=C(CC(=O)Nc1cnn[nH]1)C(F)(F)F (computed, isolated molecules, atoms numbered as in the SMILES, hydrogens last, machine-learned potential, ±0.4 kJ/mol)

conformer	shape	relative energy (kJ/mol)
1	C1-C2-C3-C4 -99°; C2-C3-C4-O5 -155°; C3-C4-N6-C7 179°; C4-N6-C7-C8 178°; C1-C2-C12-F13 6°; hydrogen bond N11-H···O5 2.10 Å	0.00
2	C1-C2-C3-C4 -85°; C2-C3-C4-O5 72°; C3-C4-N6-C7 178°; C4-N6-C7-C8 -178°; C1-C2-C12-F13 -118°; hydrogen bond N11-H···O5 2.10 Å	1.61
3	C1-C2-C3-C4 93°; C2-C3-C4-O5 -61°; C3-C4-N6-C7 -179°; C4-N6-C7-C8 179°; C1-C2-C12-F13 -124°; hydrogen bond N11-H···O5 2.10 Å	2.02
4	C1-C2-C3-C4 10°; C2-C3-C4-O5 -84°; C3-C4-N6-C7 -176°; C4-N6-C7-C8 177°; C1-C2-C12-F13 2°; hydrogen bond N11-H···O5 2.10 Å	2.93